**Conformers (calculated, gas phase, atoms numbered as in the SMILES, hydrogens last, machine-learned potential, ±0.4 kJ/mol)**

CC(=O)c1ccc2c(C(=O)c3ccccc3)cccc2c1:

conformer: shape | energy above the lowest (kJ/mol)
1: C1-C2-C4-C5 -180°; C7-C8-C9-O10 44°; C8-C9-C11-C12 -158° | 0.00
2: C1-C2-C4-C5 178°; C7-C8-C9-O10 -42°; C8-C9-C11-C12 -26° | 0.02
3: C1-C2-C4-C5 -1°; C7-C8-C9-O10 41°; C8-C9-C11-C12 26° | 0.76
4: C1-C2-C4-C5 180°; C7-C8-C9-O10 -124°; C8-C9-C11-C12 -167° | 1.23

CC(=O)[C@H]1C[C@H]2SCC[C@H](C(C)C)C[C@@H]2N1CO:

1: C1-C2-C4-C5 68°; C9-C10-C11-C12 73°; C15-N16-C17-O18 41°; N16-C17-O18-H43 52°; hydrogen bond O18-H···O3 1.88 Å | 0.00
2: C1-C2-C4-C5 65°; C9-C10-C11-C12 -60°; C15-N16-C17-O18 43°; N16-C17-O18-H43 60°; hydrogen bond O18-H···O3 1.89 Å | 3.50
3: C1-C2-C4-C5 -83°; C9-C10-C11-C12 66°; C15-N16-C17-O18 -60°; N16-C17-O18-H43 -84° | 9.27
4: C1-C2-C4-C5 76°; C9-C10-C11-C12 -68°; C15-N16-C17-O18 -88°; N16-C17-O18-H43 -43° | 9.77
5: C1-C2-C4-C5 -82°; C9-C10-C11-C12 -170°; C15-N16-C17-O18 -62°; N16-C17-O18-H43 -164° | 14.03

CC(=O)[C@H]1C[C@H]2SCC[C@@H](C(C)C)C[C@H]2N1CO:

1: C1-C2-C4-C5 -38°; C9-C10-C11-C12 -166°; C15-N16-C17-O18 -64°; N16-C17-O18-H43 -82° | 0.00
2: C1-C2-C4-C5 -59°; C9-C10-C11-C12 68°; C15-N16-C17-O18 176°; N16-C17-O18-H43 89° | 4.43
3: C1-C2-C4-C5 -72°; C9-C10-C11-C12 60°; C15-N16-C17-O18 169°; N16-C17-O18-H43 -60° | 4.51
4: C1-C2-C4-C5 -59°; C9-C10-C11-C12 -68°; C15-N16-C17-O18 177°; N16-C17-O18-H43 88° | 5.45
5: C1-C2-C4-C5 58°; C9-C10-C11-C12 -42°; C15-N16-C17-O18 112°; N16-C17-O18-H43 55°; hydrogen bond O18-H···O3 2.16 Å | 5.47